# Calculated acidities (isolated molecules, 298.15 K, ±1.9 kJ/mol)

## CC(=O)C=CCC#N

| ion formed | atom | deprotonation enthalpy (kJ/mol) |
| --- | --- | --- |
| CC(=O)C=C[CH-]C#N | C | 1396 |
| [CH2-]C(=O)C=CCC#N | C | 1479 |

## O=C(CO)ON=CF

| ion formed | atom | deprotonation enthalpy (kJ/mol) |
| --- | --- | --- |
| O=C([CH-]O)ON=CF | C | 1513 |
| O=C(C[O-])ON=CF | O | 1531 |

## COc1oncc1CO

| ion formed | atom | deprotonation enthalpy (kJ/mol) |
| --- | --- | --- |
| COc1oncc1C[O-] | O | 1517 |